**Enthalpies of homolysis of CC(C)(C)C1CCCCCCC1, computed (isolated molecules, 298.15 K, from a machine-learned potential, ±0.5 kcal/mol)**

bond	radicals formed	enthalpy of homolysis (kcal/mol)
C-C	[CH3] + C[C](C)C1CCCCCCC1	86.2
C-C	C[C](C)C + [CH]1CCCCCCC1	79.6
C-H	[CH2]C(C)(C)C1CCCCCCC1 + [H]	101.8
C-H	CC(C)(C)[C]1CCCCCCC1 + [H]	92.7
C-H	CC(C)(C)C1[CH]CCCCCC1 + [H]	94.7
C-H	CC(C)(C)C1C[CH]CCCCC1 + [H]	95.2
C-H	CC(C)(C)C1CC[CH]CCCC1 + [H]	95.6
C-H	CC(C)(C)C1CCC[CH]CCC1 + [H]	94.2